# Conformers (calculated, isolated molecules, atoms numbered as in the SMILES, hydrogens last, ±0.4 kJ/mol)

## C=C(C)C=C=Cc1ccc(OC)cc1

{"conformer": "1", "shape": "C1-C2-C4-C5 180°; C5-C6-C7-C8 178°; C9-C10-O11-C12 -1°", "energy_above_the_lowest_kj_per_mol": 0.0}
{"conformer": "2", "shape": "C1-C2-C4-C5 -180°; C5-C6-C7-C8 2°; C9-C10-O11-C12 0°", "energy_above_the_lowest_kj_per_mol": 0.6}
{"conformer": "3", "shape": "C1-C2-C4-C5 -10°; C5-C6-C7-C8 -2°; C9-C10-O11-C12 -179°", "energy_above_the_lowest_kj_per_mol": 12.6}
{"conformer": "4", "shape": "C1-C2-C4-C5 2°; C5-C6-C7-C8 179°; C9-C10-O11-C12 179°", "energy_above_the_lowest_kj_per_mol": 13.4}

## C=C(C)C=C=Cc1ccccc1

{"conformer": "1", "shape": "C1-C2-C4-C5 180°; C5-C6-C7-C8 -3°", "energy_above_the_lowest_kj_per_mol": 0.0}
{"conformer": "2", "shape": "C1-C2-C4-C5 12°; C5-C6-C7-C8 5°", "energy_above_the_lowest_kj_per_mol": 12.6}
{"conformer": "3", "shape": "C1-C2-C4-C5 6°; C5-C6-C7-C8 179°", "energy_above_the_lowest_kj_per_mol": 12.7}

## C=C(C)C=C=Cc1ccncc1

{"conformer": "1", "shape": "C1-C2-C4-C5 -179°; C5-C6-C7-C8 2°", "energy_above_the_lowest_kj_per_mol": 0.0}
{"conformer": "2", "shape": "C1-C2-C4-C5 13°; C5-C6-C7-C8 -179°", "energy_above_the_lowest_kj_per_mol": 12.5}

## C=C=CB(O)O

{"conformer": "1", "shape": "C2-C3-B4-O5 -179°; C3-B4-O5-H10 -180°; C3-B4-O6-H11 0°", "energy_above_the_lowest_kj_per_mol": 0.0}
{"conformer": "2", "shape": "C2-C3-B4-O5 -179°; C3-B4-O5-H10 0°; C3-B4-O6-H11 0°", "energy_above_the_lowest_kj_per_mol": 9.6}
{"conformer": "3", "shape": "C2-C3-B4-O5 -179°; C3-B4-O5-H10 0°; C3-B4-O6-H11 -180°", "energy_above_the_lowest_kj_per_mol": 9.6}

## C=C=CC(C)C

{"conformer": "1", "shape": "C2-C3-C4-C5 -123°", "energy_above_the_lowest_kj_per_mol": 0.0}
{"conformer": "2", "shape": "C2-C3-C4-C5 -119°", "energy_above_the_lowest_kj_per_mol": 0.7}

## C=C=CC=C

{"conformer": "1", "shape": "C2-C3-C4-C5 -180°", "energy_above_the_lowest_kj_per_mol": 0.0}
{"conformer": "2", "shape": "C2-C3-C4-C5 -1°", "energy_above_the_lowest_kj_per_mol": 9.8}